Deprotonation enthalpies of CC(=O)OCC(=O)OCC1CC1 (calculated, gas phase, 298.15 K, ±0.5 kcal/mol)

ion formed,atom,deprotonation enthalpy (kcal/mol)
CC(=O)O[CH-]C(=O)OCC1CC1,C,363.4
[CH2-]C(=O)OCC(=O)OCC1CC1,C,366.4